## Geometry (computed, gas phase, Å, at the energy minimum)

### CCNN[C@H]1CCCSC1, C7H16N2S

26
C7H16N2S
C -2.29 2.56 1.21
C -1.33 2.46 0.03
N -1.48 1.27 -0.80
N -1.18 0.05 -0.14
C 0.24 -0.28 -0.26
C 0.56 -1.38 0.74
C 2.03 -1.80 0.71
C 2.45 -2.33 -0.66
S 2.26 -1.10 -1.96
C 0.51 -0.73 -1.68
H -2.18 1.73 1.91
H -2.12 3.48 1.77
H -3.33 2.56 0.86
H -0.30 2.49 0.38
H -1.47 3.32 -0.62
H -2.43 1.20 -1.14
H -1.42 0.11 0.85
H 0.88 0.59 -0.05
H 0.31 -1.03 1.75
H -0.08 -2.24 0.53
H 2.67 -0.95 0.97
H 2.20 -2.58 1.46
H 3.50 -2.61 -0.66
H 1.86 -3.22 -0.92
H 0.24 0.05 -2.38
H -0.09 -1.62 -1.91

Rotational constants (GHz): 2.399, 0.554, 0.492

### CCNNc1ccsn1, C5H9N3S

18
C5H9N3S
C 2.04 2.25 -0.27
C 0.62 1.72 -0.17
N 0.48 0.57 -1.07
N -0.77 -0.06 -0.87
C -0.83 -1.08 0.06
C -1.96 -1.94 0.20
C -1.74 -2.83 1.21
S -0.21 -2.54 1.90
N 0.17 -1.29 0.89
H 2.75 1.50 0.06
H 2.28 2.53 -1.29
H 2.16 3.13 0.37
H 0.38 1.45 0.86
H -0.10 2.48 -0.50
H 1.20 -0.10 -0.82
H -1.22 -0.27 -1.74
H -2.85 -1.89 -0.40
H -2.40 -3.60 1.57

Rotational constants (GHz): 3.362, 0.767, 0.650